**Conformers of O=C(O)[C@@H]1[C@@H](Cl)OCCN[C@H]1C(F)F (computed, gas phase, atoms numbered as in the SMILES, hydrogens last, from a machine-learned potential, ±0.1 kcal/mol)**

conformer,shape,energy above the lowest (kcal/mol)
1,O1-C2-O3-H15 2°; O1-C2-C4-C5 32°; N10-C11-C12-F13 -171°,0.00
2,O1-C2-O3-H15 -1°; O1-C2-C4-C5 65°; N10-C11-C12-F13 -52°,0.57
3,O1-C2-O3-H15 -1°; O1-C2-C4-C5 -145°; N10-C11-C12-F13 -52°,0.63
4,O1-C2-O3-H15 -1°; O1-C2-C4-C5 55°; N10-C11-C12-F13 -61°,1.19
5,O1-C2-O3-H15 3°; O1-C2-C4-C5 7°; N10-C11-C12-F13 -166°,2.03